Calculated conformers (gas phase, atoms numbered as in the SMILES, hydrogens last, ±0.1 kcal/mol)

**c1ccc2cc(Nc3ccncn3)ccc2c1**

| conformer | shape | energy above the lowest (kcal/mol) |
| --- | --- | --- |
| 1 | C5-C6-N7-C8 37°; C6-N7-C8-C9 8° | 0.00 |
| 2 | C5-C6-N7-C8 134°; C6-N7-C8-C9 -3° | 0.12 |
| 3 | C5-C6-N7-C8 0°; C6-N7-C8-C9 179° | 0.40 |
| 4 | C5-C6-N7-C8 -151°; C6-N7-C8-C9 176° | 1.24 |

**O=C[C@@H]1CCC[C@@H]1Oc1ccc2nnccc2c1**

| conformer | shape | energy above the lowest (kcal/mol) |
| --- | --- | --- |
| 1 | O1-C2-C3-C4 -126°; C6-C7-O8-C9 159°; C7-O8-C9-C10 -175° | 0.00 |
| 2 | O1-C2-C3-C4 -107°; C6-C7-O8-C9 165°; C7-O8-C9-C10 -175° | 0.24 |
| 3 | O1-C2-C3-C4 8°; C6-C7-O8-C9 166°; C7-O8-C9-C10 -179° | 0.36 |
| 4 | O1-C2-C3-C4 10°; C6-C7-O8-C9 77°; C7-O8-C9-C10 -178° | 0.43 |
| 5 | O1-C2-C3-C4 -10°; C6-C7-O8-C9 74°; C7-O8-C9-C10 8° | 0.85 |